Enthalpies of isomers (calculated, gas phase, 298.15 K)

C11H15NS (±1 kJ/mol):

isomer: enthalpy above the lowest of these (kJ/mol)
- CSC/C=N/CCc1ccccc1: 0
- CSC/C=N\CCc1ccccc1: 15

C6H7ClO2 (±0.8 kJ/mol):

- CC(=O)O/C=C\C=C/Cl: 0
- CC(=O)O/C=C/C=C\Cl: 1
- CC(=O)O/C=C\C=C\Cl: 3
- CC(=O)O/C=C/C=C/Cl: 4

C9H18BNO2 (±1 kJ/mol):

- OB(O)[C@]12CCCC[C@H]1CCCN2: 0
- OB(O)[C@]12CCCC[C@@H]1CCCN2: 12

C8H6FNO3 (±2 kJ/mol):

- NC(=O)c1c(F)cccc1C(=O)O: 0
- CC(=O)c1cnc(C(=O)O)c(F)c1: 74
- O=C1NC(=O)[C@H](c2ccco2)[C@H]1F: 97
- COC(=O)c1cc(F)nc(C=O)c1: 101
- O=C(O)O/N=C/c1ccccc1F: 198
- O=C(F)Cc1ccc([N+](=O)[O-])cc1: 309
- O=C(C[N+](=O)[O-])c1ccc(F)cc1: 372
- O=C(C[N+](=O)[O-])c1cccc(F)c1: 375
- O=C(CF)c1cccc([N+](=O)[O-])c1: 383
- O=[N+]([O-])c1ccc([C@H]2O[C@@H]2F)cc1: 455
- O=[N+]([O-])[C@H]1O[C@@H]1c1ccc(F)cc1: 474

C8H11NO2S (±2 kJ/mol):

- CCc1cccnc1S(C)(=O)=O: 0
- COc1cc(CO)nc(SC)c1: 6

C12H11F3 (±1 kJ/mol):

- C=C(/C=C/C(F)(F)F)c1ccc(C)cc1: 0
- C=C(/C=C\C(F)(F)F)c1ccc(C)cc1: 18

C17H23BrN4O (±1.4 kJ/mol):

- C=C[C@H]1[C@H](Br)[C@H](C)[C@H]2CC[C@H]2[C@H]1NC(=O)c1cnc(CN)cn1: 0
- C=C[C@H]1[C@H](Br)[C@H](C)[C@@H]2CC[C@@H]2[C@@H]1NC(=O)c1cnc(CN)cn1: 11
- C=C[C@H]1[C@H](Br)[C@H](C)[C@H]2CC[C@@H]2[C@@H]1NC(=O)c1cnc(CN)cn1: 24
- C=C[C@H]1[C@H](Br)[C@H](C)[C@@H]2CC[C@H]2[C@H]1NC(=O)c1cnc(CN)cn1: 28

C6H7NO5 (±0.9 kJ/mol):

- O=C(O)/C=N/C(=O)CCC(=O)O: 0
- O=C(O)/C=N\C(=O)CCC(=O)O: 10